## Geometry and vibrations, computed (gas phase, Å, at the energy minimum)

### C#CC[C@H](C)[C@@]1(Cl)CC[C@H](C)[C@H]1C(F)F, C12H17ClF2

32
C#CC[C@H](C)[C@@]1(Cl)CC[C@H](C)[C@H]1C(F)F C12H17ClF2
C 1.212 -0.745 1.368
H 1.808 0.464 -0.228
H 1.201 -1.545 -1.369
H -0.326 -5.463 -1.582
H 0.043 -1.386 -2.663
C -2.223 -1.085 -1.328
F 2.387 -0.554 2.027
C 1.976 2.744 0.933
H -0.963 2.751 1.937
H 1.866 3.660 1.513
F 0.243 -0.854 2.323
C -0.537 2.311 1.037
C -0.187 -4.411 -1.604
C 0.877 1.754 1.284
C -0.017 -3.218 -1.645
H 1.276 -1.705 0.859
H -2.975 -0.740 -0.623
H -2.241 1.418 -0.028
C 0.170 -1.769 -1.651
C -1.351 1.129 0.526
H -1.650 0.483 1.355
H -0.870 -1.625 0.222
H 2.962 2.329 1.142
C 0.962 0.441 0.460
H -2.261 -0.451 -2.214
H -2.477 -2.102 -1.621
H 0.970 1.494 2.338
H 1.929 3.005 -0.125
C -0.828 -1.064 -0.716
Cl -0.109 1.303 -1.865
H -0.500 3.088 0.273
C -0.365 0.343 -0.334

Harmonic vibrations (cm^-1): 39, 56, 82, 100, 126, 147, 166, 180, 209, 211, 245, 260, 266, 308, 312, 326, 339, 350, 404, 422, 482, 492, 545, 580, 642, 648, 656, 700, 730, 819, 868, 875, 903, 913, 928, 976, 983, 1012, 1015, 1051, 1071, 1078, 1092, 1118, 1133, 1163, 1173, 1181, 1191, 1232, 1250, 1262, 1280, 1302, 1319, 1333, 1350, 1367, 1372, 1388, 1394, 1412, 1416, 1419, 1427, 1486, 1487, 1504, 1506, 1509, 1510, 1513, 2175, 3032, 3044, 3046, 3050, 3053, 3061, 3067, 3081, 3094, 3110, 3112, 3112, 3117, 3123, 3126, 3132, 3461
Zero-point energy: 7.290 eV
Entropy at 298.15 K (vibrations below 60 cm^-1 counted as 60): 523.8 J/(mol K)
Rotational constants (GHz): 0.693, 0.439, 0.340

### C#CC[C@H](C)[C@@]1(S(N)(=O)=O)C[C@@H](S(N)(=O)=O)CCS1, C10H18N2O4S3

37
C#CC[C@H](C)[C@@]1(S(N)(=O)=O)C[C@@H](S(N)(=O)=O)CCS1 C10H18N2O4S3
H 0.758 -0.958 0.677
H 0.724 -3.307 2.434
C 0.751 -0.884 -2.290
H -0.299 -1.066 -2.504
S -1.725 1.070 -1.122
N 0.446 -2.446 2.882
H 0.596 -2.469 3.880
H 0.793 1.261 -2.254
C -0.555 1.931 2.094
H 1.111 -1.708 -1.670
S 0.423 2.097 0.582
H -1.031 0.519 3.630
S -1.128 -2.095 2.529
O -1.558 -3.043 1.550
C 2.392 0.524 -1.045
C 2.104 -0.855 -4.588
C -0.254 -0.623 0.436
C -1.035 -0.498 1.742
H 2.566 -0.166 -0.219
O -2.117 0.050 -2.046
H 2.668 1.521 -0.713
C 0.947 0.452 -1.539
O -1.826 -1.922 3.764
H 0.576 0.300 2.920
H -1.587 2.209 1.898
N -1.402 2.399 -2.021
C -0.100 0.655 -0.402
C 1.493 -0.883 -3.549
H 2.633 -0.843 -5.508
H -2.085 -0.278 1.540
C -0.466 0.541 2.698
H -1.837 2.324 -2.928
H 3.050 0.243 -1.865
H -0.722 -1.390 -0.181
O -2.595 1.410 -0.037
H -1.600 3.262 -1.538
H -0.111 2.666 2.765

Harmonic vibrations (cm^-1): 42, 48, 59, 60, 75, 113, 124, 140, 175, 184, 207, 212, 228, 244, 247, 249, 269, 274, 287, 303, 344, 350, 367, 382, 399, 422, 431, 436, 446, 459, 504, 515, 533, 562, 597, 622, 641, 656, 662, 673, 704, 748, 783, 859, 876, 896, 900, 909, 937, 954, 980, 1006, 1017, 1039, 1072, 1088, 1090, 1124, 1133, 1138, 1154, 1173, 1176, 1199, 1230, 1265, 1274, 1310, 1322, 1330, 1349, 1369, 1379, 1382, 1388, 1400, 1408, 1424, 1477, 1481, 1490, 1498, 1501, 1513, 1580, 1595, 2175, 3043, 3044, 3046, 3050, 3070, 3077, 3078, 3104, 3112, 3118, 3131, 3138, 3147, 3462, 3534, 3543, 3645, 3662
Zero-point energy: 7.975 eV
Entropy at 298.15 K (vibrations below 60 cm^-1 counted as 60): 617.7 J/(mol K)
Rotational constants (GHz): 0.414, 0.223, 0.195

### C#CC[C@H](C)[C@@H]1CSc2c(c(Cl)c(N)c3cnccc23)C1, C17H17ClN2S

38
C#CC[C@H](C)[C@@H]1CSc2c(c(Cl)c(N)c3cnccc23)C1 C17H17ClN2S
C 0.854 1.375 3.622
N 0.716 1.792 -3.993
C 2.136 -0.740 3.308
C 0.739 0.457 0.741
H -2.452 -2.664 -1.982
H 0.644 1.530 0.916
C -0.672 -0.826 -0.967
C 0.751 -0.106 3.226
C 0.269 0.925 -3.009
H 0.780 1.395 -4.915
C 0.219 0.180 -0.650
H 0.111 -0.593 3.968
C 0.690 1.016 -1.702
H -0.961 0.107 1.977
H 2.105 -1.809 3.103
H 1.261 1.441 4.633
C -0.424 2.081 3.576
H -3.248 -2.736 -4.301
C -1.264 -0.203 -4.607
H 1.568 1.883 2.969
H -0.983 0.496 -5.386
C 0.050 -0.294 1.870
C -0.086 -1.766 1.515
H 2.830 -0.280 2.603
C -0.709 -0.069 -3.311
H 1.813 0.249 0.748
S -1.289 -1.996 0.200
C -1.492 2.637 3.523
Cl 1.887 2.225 -1.331
N -2.142 -1.116 -4.956
H 1.545 2.304 -3.740
H -2.429 3.135 3.480
C -2.087 -1.942 -2.697
C -2.534 -1.985 -3.992
H 0.868 -2.193 1.202
C -1.152 -0.956 -2.306
H 2.550 -0.608 4.307
H -0.465 -2.346 2.356

Harmonic vibrations (cm^-1): 26, 26, 70, 77, 100, 116, 126, 135, 166, 184, 201, 227, 240, 262, 289, 305, 321, 343, 352, 362, 364, 373, 381, 403, 437, 439, 481, 532, 543, 553, 589, 598, 640, 648, 650, 654, 689, 698, 750, 784, 795, 834, 835, 839, 876, 895, 923, 935, 942, 956, 990, 1001, 1014, 1063, 1077, 1084, 1108, 1122, 1152, 1161, 1167, 1190, 1192, 1236, 1257, 1263, 1284, 1302, 1312, 1322, 1356, 1362, 1373, 1391, 1403, 1415, 1421, 1431, 1444, 1463, 1470, 1479, 1488, 1508, 1511, 1523, 1601, 1613, 1651, 1669, 2174, 3020, 3024, 3038, 3040, 3043, 3052, 3077, 3082, 3103, 3108, 3122, 3163, 3186, 3207, 3462, 3570, 3675
Zero-point energy: 8.243 eV
Entropy at 298.15 K (vibrations below 60 cm^-1 counted as 60): 593.4 J/(mol K)
Rotational constants (GHz): 0.419, 0.180, 0.145

### C#CC[C@H](C)OB(O)/C(=N\O)c1nnoc1Cl, C8H9BClN3O4

26
C#CC[C@H](C)OB(O)/C(=N\O)c1nnoc1Cl C8H9BClN3O4
C -0.888 0.970 -1.603
C 0.107 2.036 -1.462
H 2.853 -1.303 0.201
O 0.397 -0.484 -0.051
O -2.889 0.319 -2.349
C -0.223 -0.984 2.759
H 2.568 -2.446 1.524
C -0.182 -2.022 1.731
C -0.251 -0.124 3.602
O -1.324 -1.565 -1.250
N -1.930 1.338 -2.264
C -0.024 3.366 -1.203
N 2.112 2.874 -1.428
H -3.576 0.724 -2.883
Cl -1.373 4.326 -0.907
C 0.784 -1.704 0.590
H -1.180 -2.169 1.318
O 1.169 3.941 -1.166
H 0.712 -2.516 -0.136
H 2.277 -0.715 1.767
B -0.611 -0.455 -0.942
H 0.123 -2.968 2.183
C 2.213 -1.531 1.050
H -2.048 -1.355 -1.847
N 1.463 1.817 -1.582
H -0.279 0.632 4.347

Harmonic vibrations (cm^-1): 17, 22, 42, 54, 61, 101, 116, 143, 159, 199, 228, 241, 245, 281, 300, 336, 352, 372, 390, 398, 426, 444, 474, 521, 564, 616, 645, 650, 656, 660, 671, 711, 730, 744, 816, 903, 911, 919, 966, 989, 1016, 1073, 1104, 1130, 1166, 1175, 1243, 1264, 1325, 1334, 1352, 1386, 1387, 1391, 1429, 1444, 1478, 1484, 1494, 1508, 1624, 1649, 2178, 3048, 3050, 3064, 3100, 3131, 3142, 3464, 3810, 3847
Zero-point energy: 4.920 eV
Entropy at 298.15 K (vibrations below 60 cm^-1 counted as 60): 561.5 J/(mol K)
Rotational constants (GHz): 0.545, 0.278, 0.243

### C#CC[C@H](C)c1c(Cl)ncc2c(OCC)c([C@H](O)C(F)F)nnc12, C16H16ClF2N3O2

40
C#CC[C@H](C)c1c(Cl)ncc2c(OCC)c([C@H](O)C(F)F)nnc12 C16H16ClF2N3O2
H 0.049 4.236 3.083
C 2.720 2.763 0.961
H 0.596 -3.655 0.099
H 1.092 3.782 0.056
H -1.017 3.639 4.362
H -1.343 -3.816 -1.470
H -1.708 4.378 2.913
H 0.171 -1.791 -3.163
C 1.692 2.897 -0.155
C 1.110 -4.731 -1.615
F 3.390 3.923 1.107
H -2.954 0.936 1.321
O -0.844 2.609 1.202
C 0.696 -3.485 -0.975
H -0.202 -3.466 -3.594
H -1.510 -2.295 -3.407
C -2.435 0.159 0.777
N 0.678 -0.459 -1.106
C -0.946 2.394 2.630
Cl -3.440 -3.367 -0.263
O 2.365 3.087 -1.370
C 1.426 -5.759 -2.160
H 2.512 2.207 -1.741
H -0.111 1.771 2.947
C -1.226 -1.863 -0.714
N 1.301 0.673 -0.959
H 3.435 1.962 0.775
H 1.717 -6.664 -2.632
C -2.471 -1.939 -0.124
F 2.089 2.515 2.147
C -0.902 3.749 3.285
C -0.536 -0.627 -0.510
C -0.647 -2.984 -1.545
H -1.879 1.877 2.853
N -3.080 -0.959 0.581
H 1.462 -2.725 -1.118
C -1.128 0.385 0.278
C 0.809 1.674 -0.200
C -0.539 -2.603 -3.022
C -0.394 1.569 0.469

Harmonic vibrations (cm^-1): 28, 31, 40, 47, 54, 56, 66, 82, 98, 119, 131, 144, 161, 185, 199, 210, 230, 240, 255, 267, 275, 309, 316, 335, 343, 359, 388, 399, 436, 459, 468, 484, 508, 525, 561, 580, 588, 613, 625, 642, 656, 669, 683, 725, 765, 818, 830, 841, 867, 882, 897, 908, 943, 975, 978, 998, 1052, 1065, 1092, 1100, 1112, 1119, 1124, 1139, 1144, 1164, 1181, 1191, 1228, 1259, 1274, 1289, 1308, 1314, 1318, 1345, 1364, 1377, 1379, 1386, 1404, 1408, 1418, 1430, 1434, 1437, 1456, 1489, 1493, 1498, 1504, 1508, 1516, 1530, 1567, 1610, 1627, 2175, 3045, 3047, 3054, 3057, 3094, 3100, 3108, 3109, 3117, 3122, 3136, 3144, 3148, 3196, 3463, 3735
Zero-point energy: 8.232 eV
Entropy at 298.15 K (vibrations below 60 cm^-1 counted as 60): 682.9 J/(mol K)
Rotational constants (GHz): 0.342, 0.132, 0.105

### C#CC[C@H](C)c1c(Cl)ncc2c(OCC)c([C@@H](O)C(F)F)nnc12, C16H16ClF2N3O2

40
C#CC[C@H](C)c1c(Cl)ncc2c(OCC)c([C@@H](O)C(F)F)nnc12 C16H16ClF2N3O2
C -2.468 2.498 -1.748
H 3.036 -4.749 1.441
C -3.371 1.557 0.440
C 0.152 -0.961 -0.645
C 1.420 -0.861 -0.041
F 2.108 0.875 3.263
O 2.322 -1.868 -0.062
C -0.702 0.158 -0.551
F 3.036 -1.039 2.770
H -2.119 2.212 -2.742
C -2.016 0.099 -1.112
H -4.142 2.326 0.453
C 1.990 -3.026 0.740
H -1.619 2.915 -1.208
Cl -3.880 -1.339 -2.463
O 3.418 2.026 0.994
H 4.072 0.644 3.068
N 0.898 1.403 0.523
C -4.392 4.327 -1.990
H 0.353 -2.926 -1.552
C -3.512 3.509 -1.887
H -5.157 5.056 -2.087
N -1.493 -2.140 -1.915
N -0.304 1.321 0.039
C 3.246 -3.845 0.870
C -0.301 -2.082 -1.382
H -3.893 0.937 -1.527
H 1.634 -2.683 1.710
H 3.872 0.078 0.629
H -3.768 0.667 0.928
C 3.146 0.309 2.606
H 4.015 -3.277 1.387
H 2.577 2.503 1.027
H -2.512 1.914 1.003
C 1.755 0.357 0.514
H 1.195 -3.591 0.253
C 3.101 0.667 1.126
C -2.322 -1.086 -1.751
H 3.617 -4.133 -0.111
C -2.990 1.249 -1.008

Harmonic vibrations (cm^-1): 28, 34, 44, 46, 49, 56, 74, 90, 98, 134, 140, 148, 165, 185, 196, 212, 231, 235, 243, 260, 285, 305, 314, 335, 350, 362, 378, 389, 448, 458, 482, 496, 521, 537, 565, 576, 594, 617, 640, 654, 661, 672, 688, 745, 774, 818, 820, 848, 868, 884, 897, 907, 946, 953, 977, 995, 1015, 1055, 1073, 1099, 1106, 1113, 1128, 1140, 1144, 1182, 1183, 1190, 1229, 1259, 1276, 1291, 1309, 1315, 1335, 1350, 1367, 1376, 1384, 1389, 1404, 1408, 1414, 1421, 1430, 1435, 1463, 1488, 1493, 1497, 1504, 1509, 1516, 1534, 1568, 1611, 1627, 2174, 3046, 3047, 3055, 3058, 3093, 3100, 3108, 3116, 3121, 3122, 3136, 3144, 3148, 3193, 3464, 3718
Zero-point energy: 8.239 eV
Entropy at 298.15 K (vibrations below 60 cm^-1 counted as 60): 678.7 J/(mol K)
Rotational constants (GHz): 0.340, 0.139, 0.107